**Computed enthalpies of isomers of C12H13ClO3 (gas phase, 298.15 K, ±0.3 kcal/mol)**

{"isomer": "COc1ccc(/C=C/C(=O)OCCCl)cc1", "delta_h_relative_to_the_lowest_isomer_listed_kcal_per_mol": 0.0}
{"isomer": "COc1ccc(/C=C\\C(=O)OCCCl)cc1", "delta_h_relative_to_the_lowest_isomer_listed_kcal_per_mol": 5.1}